# Bond dissociation enthalpy by substituent, computed (isolated molecules, 298.15 K, ±1.9 kJ/mol)

substituent     molecule              product                       bond dissociation enthalpy (kJ/mol)
4-cyanophenyl   N#Cc1ccc(C(O)CCN)cc1  N#Cc1ccc([CH]O)cc1 + [CH2]CN  324.2
2-thienyl       NCCC(O)c1cccs1        [CH2]CN + O[CH]c1cccs1        324.2
trimethylsilyl  C[Si](C)(C)C(O)CCN    C[Si](C)(C)[CH]O + [CH2]CN    350.3
methoxymethyl   COCC(O)CCN            COC[CH]O + [CH2]CN            367.6
hydroxy         NCCC(O)O              [CH2]CN + O[CH]O              397.6